Computed positions (Å), a relaxed molecule. Atoms in the order of the SMILES, hydrogens last

COC(=O)CNC(=O)C[S@](C)=O

Double bonds: C3=O4, C7=O8, S10=O12

Angles: C1–O2–C3 115°, O2–C3–O4 124°, O2–C3–C5 110°, O4–C3–C5 126°, C3–C5–N6 112°, C5–N6–C7 120°, N6–C7–O8 124°, N6–C7–C9 116°, O8–C7–C9 120°, C7–C9–S10 117°, C9–S10–C11 97°, C9–S10–O12 107°, C11–S10–O12 107°

23
COC(=O)CNC(=O)C[S@](C)=O
C 1.22 -1.69 -3.92
O 1.39 -1.67 -2.50
C 0.44 -1.00 -1.83
O -0.49 -0.45 -2.36
C 0.70 -1.06 -0.34
N -0.20 -0.23 0.40
C -0.01 1.10 0.44
O 0.98 1.66 -0.01
C -1.12 1.91 1.08
S -1.90 1.20 2.55
C -0.42 1.04 3.54
O -2.34 -0.18 2.20
H 0.29 -2.18 -4.18
H 2.07 -2.24 -4.31
H 1.21 -0.67 -4.30
H 0.61 -2.09 -0.01
H 1.73 -0.74 -0.17
H -1.06 -0.60 0.79
H -1.94 2.02 0.36
H -0.74 2.89 1.34
H 0.00 2.03 3.72
H 0.29 0.39 3.03
H -0.73 0.59 4.49